# Calculated enthalpies of isomers (gas phase, 298.15 K)

## C15H23N5 (±0.9 kcal/mol)

| isomer | relative enthalpy (kcal/mol) |
| --- | --- |
| c1nc(/N=N/[C@H]2CCCCNCC2)nc2c1CCCC2 | 0.0 |
| C(=N/[C@H]1C[C@@H]2CCCC[C@H]2CN1)/[C@H]1CCc2[nH]nnc21 | 0.5 |
| C[C@H]([C@H]1CC[C@H](C(C)(C)C)C1)n1nnc2cnncc21 | 3.8 |
| CC(C)(CNN)c1ccc(CCCn2ccnn2)cc1 | 8.2 |
| CN(C)c1cc(/N=N/[C@H]2C[C@H]3CCCCC[C@H]32)ncn1 | 12.5 |
| CN(C[C@H]1Cc2cnnnc21)[C@]12CCCC[C@H]1NCC2 | 50.2 |

## C10H12O (±0.5 kcal/mol)

| isomer | relative enthalpy (kcal/mol) |
| --- | --- |
| C=C(C)c1cccc(OC)c1 | 0.0 |
| C=C(C)/C=C/C=C/C=C/C=O | 22.6 |
| C#C[C@H]1CC[C@@H](C(=C)C)C1=O | 33.1 |
| C#CC/C=C/C=C/C=C/OC | 63.9 |

## C11H20N2O5S (±0.3 kcal/mol)

| isomer | relative enthalpy (kcal/mol) |
| --- | --- |
| COC(=O)[C@H]1CCC[C@H](S(N)(=O)=O)[C@H](CC(N)=O)C1 | 0.0 |
| COC(=O)[C@H]1CCC[C@@H](S(N)(=O)=O)[C@H](CC(N)=O)C1 | 0.5 |
| COC(=O)[C@H]1CCC[C@H](S(N)(=O)=O)[C@@H](CC(N)=O)C1 | 0.8 |
| COC(=O)[C@H]1CCC[C@@H](S(N)(=O)=O)[C@@H](CC(N)=O)C1 | 2.5 |

## C9H18F2N2O3 (±0.3 kcal/mol)

| isomer | relative enthalpy (kcal/mol) |
| --- | --- |
| COC(F)(F)[C@]1(C)N[C@@H](CCO)C[C@H]1NO | 0.0 |
| COC(F)(F)[C@]1(C)N[C@H](CCO)C[C@@H]1NO | 0.9 |
| COC(F)(F)[C@]1(C)N[C@H](CCO)C[C@H]1NO | 1.0 |
| COC(F)(F)[C@]1(C)N[C@@H](CCO)C[C@@H]1NO | 1.7 |

## C7H11ClO3 (±0.2 kcal/mol)

| isomer | relative enthalpy (kcal/mol) |
| --- | --- |
| CC(=O)O[C@H]1CCC[C@H](Cl)O1 | 0.0 |
| CC(=O)O[C@H]1CCC[C@@H](Cl)O1 | 2.3 |

## C9H18N2O (±0.2 kcal/mol)

| isomer | relative enthalpy (kcal/mol) |
| --- | --- |
| CN(C)[C@H]1CC[C@@H]2CCO[C@@H]2N1 | 0.0 |
| CN(C)[C@H]1CC[C@H]2CCO[C@H]2N1 | 1.4 |
| CN(C)[C@H]1CC[C@@H]2CCO[C@H]2N1 | 5.6 |
| CN(C)[C@H]1CC[C@H]2CCO[C@@H]2N1 | 7.4 |

## C13H10F3NO (±0.3 kcal/mol)

| isomer | relative enthalpy (kcal/mol) |
| --- | --- |
| FC(F)(F)c1ccc(/C=N/Cc2ccco2)cc1 | 0.0 |
| FC(F)(F)c1ccc(/C=N\Cc2ccco2)cc1 | 5.6 |

## C8H9N3O2 (±0.2 kcal/mol)

| isomer | relative enthalpy (kcal/mol) |
| --- | --- |
| O/N=C/C=C(\NO)c1ccccn1 | 0.0 |
| O/N=C/C=C(/NO)c1ccccn1 | 0.7 |
| O/N=C\C=C(\NO)c1ccccn1 | 0.8 |
| O/N=C\C=C(/NO)c1ccccn1 | 1.2 |